Calculated conformers (gas phase, atoms numbered as in the SMILES, hydrogens last, from a machine-learned potential, ±0.4 kJ/mol)

Nc1ccncc1O[C@@H]1C[C@H]1OCc1ccc2ccccc2c1

conformer,shape,relative energy (kJ/mol)
1,H24-N1-C2-C3 163°; C6-C7-O8-C9 31°; C7-O8-C9-C10 145°; C10-C11-O12-C13 154°; C11-O12-C13-C14 62°,0.0
2,H24-N1-C2-C3 -157°; C6-C7-O8-C9 -98°; C7-O8-C9-C10 158°; C10-C11-O12-C13 154°; C11-O12-C13-C14 66°,2.3
3,H24-N1-C2-C3 162°; C6-C7-O8-C9 32°; C7-O8-C9-C10 143°; C10-C11-O12-C13 154°; C11-O12-C13-C14 63°,6.1
4,H24-N1-C2-C3 -33°; C6-C7-O8-C9 71°; C7-O8-C9-C10 158°; C10-C11-O12-C13 144°; C11-O12-C13-C14 60°,8.8
5,H24-N1-C2-C3 161°; C6-C7-O8-C9 -5°; C7-O8-C9-C10 152°; C10-C11-O12-C13 -80°; C11-O12-C13-C14 -179°,14.4

COc1ccc([C@@H]2COC(=O)[C@@H]2[S@@](C)=O)cc1

conformer,shape,relative energy (kJ/mol)
1,C1-O2-C3-C4 180°; C5-C6-C7-C8 32°; C10-C12-S13-C14 69°,0.0
2,C1-O2-C3-C4 2°; C5-C6-C7-C8 34°; C10-C12-S13-C14 69°,0.5
3,C1-O2-C3-C4 0°; C5-C6-C7-C8 35°; C10-C12-S13-C14 169°,11.6
4,C1-O2-C3-C4 -179°; C5-C6-C7-C8 -142°; C10-C12-S13-C14 58°,13.2

COc1ccc([C@@H]2COC(=O)[C@@H]2[S@](C)=O)cc1

conformer,shape,relative energy (kJ/mol)
1,C1-O2-C3-C4 -178°; C5-C6-C7-C8 -140°; C10-C12-S13-C14 64°,0.0
2,C1-O2-C3-C4 -179°; C5-C6-C7-C8 31°; C10-C12-S13-C14 -52°,13.1
3,C1-O2-C3-C4 1°; C5-C6-C7-C8 31°; C10-C12-S13-C14 -52°,13.5
4,C1-O2-C3-C4 2°; C5-C6-C7-C8 42°; C10-C12-S13-C14 74°,19.9

COc1ccc([C@@H]2COC(=O)[C@H]2[S@](C)=O)cc1

conformer,shape,relative energy (kJ/mol)
1,C1-O2-C3-C4 -180°; C5-C6-C7-C8 -154°; C10-C12-S13-C14 -79°,0.0
2,C1-O2-C3-C4 -1°; C5-C6-C7-C8 -148°; C10-C12-S13-C14 -78°,0.0
3,C1-O2-C3-C4 179°; C5-C6-C7-C8 61°; C10-C12-S13-C14 -163°,3.4
4,C1-O2-C3-C4 -1°; C5-C6-C7-C8 -128°; C10-C12-S13-C14 -80°,4.3

CSc1ccc2c(c1[Si](C)(C)C)CC[C@@H](CN)C2

conformer,shape,relative energy (kJ/mol)
1,C1-S2-C3-C4 76°; C7-C8-Si9-C10 3°; C14-C15-C16-N17 -66°; C15-C16-N17-H40 173°,0.0
2,C1-S2-C3-C4 -68°; C7-C8-Si9-C10 3°; C14-C15-C16-N17 -179°; C15-C16-N17-H40 171°,1.0
3,C1-S2-C3-C4 -68°; C7-C8-Si9-C10 5°; C14-C15-C16-N17 -179°; C15-C16-N17-H40 56°,1.2
4,C1-S2-C3-C4 77°; C7-C8-Si9-C10 1°; C14-C15-C16-N17 58°; C15-C16-N17-H40 168°,1.4
5,C1-S2-C3-C4 -69°; C7-C8-Si9-C10 125°; C14-C15-C16-N17 60°; C15-C16-N17-H40 -164°,3.9

C[C@@](CN)(CF)c1ncc(Br)c2ncncc12

conformer,shape,relative energy (kJ/mol)
1,C1-C2-C3-N4 178°; C2-C3-N4-H23 -66°; C1-C2-C5-F6 -62°; C1-C2-C7-N8 -120°,0.0
2,C1-C2-C3-N4 -60°; C2-C3-N4-H23 160°; C1-C2-C5-F6 62°; C1-C2-C7-N8 135°,2.5
3,C1-C2-C3-N4 -156°; C2-C3-N4-H23 176°; C1-C2-C5-F6 -169°; C1-C2-C7-N8 -109°,3.0
4,C1-C2-C3-N4 31°; C2-C3-N4-H23 68°; C1-C2-C5-F6 -65°; C1-C2-C7-N8 -117°,3.3
5,C1-C2-C3-N4 64°; C2-C3-N4-H23 93°; C1-C2-C5-F6 -172°; C1-C2-C7-N8 115°,5.3